**Geometry of C1=C[C@H](C2CC2)[C@@H]([C@H]2CO2)CC1, C11H16O (calculated, gas phase, Å, at the energy minimum)**

28
C1=C[C@H](C2CC2)[C@@H]([C@H]2CO2)CC1 C11H16O
H 1.0940 3.4753 1.6127
H -1.1029 -1.0108 -1.9717
H -0.5660 -2.9921 1.5582
C -1.3095 -1.0687 0.7977
O -1.1180 -1.0474 2.2135
H 0.8141 -1.6827 -3.2783
H -2.2421 -0.6078 0.4800
H 0.7602 -1.2034 0.4310
C 0.5417 1.4077 0.9893
H 2.2948 0.2845 -2.9622
H -0.8481 1.1632 -0.5832
C 0.1085 0.7135 -0.2801
C -0.2797 -1.4830 -1.4270
C 1.1155 0.9592 -1.3737
H 1.7542 -2.0597 -1.8558
C -0.4767 1.9302 1.9541
C -0.1192 -0.7886 -0.0750
H 1.4529 1.0153 1.4239
H -0.2603 1.8533 3.0079
H -2.3656 -2.7255 1.8168
H 1.5260 1.9612 -1.4264
H -0.1736 3.3935 0.3094
C 1.5358 0.0286 -2.2327
C -1.3992 -2.2995 1.5806
C 0.9984 -1.3721 -2.2483
H -1.5174 1.7962 1.6982
H -0.5490 -2.5307 -1.2812
C 0.3313 2.8902 1.1223

Rotational constants (GHz): 1.079, 0.945, 0.534